Calculated conformers (isolated molecules, atoms numbered as in the SMILES, hydrogens last, machine-learned potential, ±0.4 kJ/mol):

CN(C)[C@@H]1CC[C@@H](CO)C[C@@H]1Br

conformer: shape | ΔE (kJ/mol)
1: C1-N2-C4-C5 176°; C6-C7-C8-O9 62°; C7-C8-O9-H27 -180°; N2 on C4 equatorial; C8 on C7 equatorial; Br12 on C11 axial | 0.0
2: C1-N2-C4-C5 -61°; C6-C7-C8-O9 -61°; C7-C8-O9-H27 -178°; N2 on C4 equatorial; C8 on C7 equatorial; Br12 on C11 axial | 1.5
3: C1-N2-C4-C5 177°; C6-C7-C8-O9 61°; C7-C8-O9-H27 77°; N2 on C4 equatorial; C8 on C7 equatorial; Br12 on C11 axial | 2.6
4: C1-N2-C4-C5 49°; C6-C7-C8-O9 63°; C7-C8-O9-H27 -179°; N2 on C4 equatorial; C8 on C7 equatorial; Br12 on C11 axial | 4.0
5: C1-N2-C4-C5 49°; C6-C7-C8-O9 -177°; C7-C8-O9-H27 179°; N2 on C4 equatorial; C8 on C7 equatorial; Br12 on C11 axial | 5.4

CN(C)[C@@H]1CC[C@@H](CO)C[C@H]1Br

1: C1-N2-C4-C5 54°; C6-C7-C8-O9 -174°; C7-C8-O9-H27 -71°; N2 on C4 equatorial; C8 on C7 equatorial; Br12 on C11 equatorial | 0.0
2: C1-N2-C4-C5 54°; C6-C7-C8-O9 61°; C7-C8-O9-H27 74°; N2 on C4 equatorial; C8 on C7 equatorial; Br12 on C11 equatorial | 0.8
3: C1-N2-C4-C5 -46°; C6-C7-C8-O9 -175°; C7-C8-O9-H27 65° | 17.2
4: C1-N2-C4-C5 -90°; C6-C7-C8-O9 -62°; C7-C8-O9-H27 179°; N2 on C4 equatorial; C8 on C7 equatorial; Br12 on C11 equatorial | 17.3
5: C1-N2-C4-C5 -90°; C6-C7-C8-O9 -178°; C7-C8-O9-H27 66°; N2 on C4 equatorial; C8 on C7 equatorial; Br12 on C11 equatorial | 18.0

CN(C)[C@@H]1CC[C@H](CO)C[C@H]1Br

1: C1-N2-C4-C5 -165°; C6-C7-C8-O9 -62°; C7-C8-O9-H27 -179°; N2 on C4 axial; C8 on C7 equatorial; Br12 on C11 axial | 0.0
2: C1-N2-C4-C5 -170°; C6-C7-C8-O9 -71°; C7-C8-O9-H27 40°; hydrogen bond O9-H···N2 1.90 Å | 6.6
3: C1-N2-C4-C5 72°; C6-C7-C8-O9 179°; C7-C8-O9-H27 -63°; N2 on C4 axial; C8 on C7 equatorial; Br12 on C11 axial | 14.0
4: C1-N2-C4-C5 73°; C6-C7-C8-O9 -63°; C7-C8-O9-H27 77°; N2 on C4 axial; C8 on C7 equatorial; Br12 on C11 axial | 15.0
5: C1-N2-C4-C5 -81°; C6-C7-C8-O9 177°; C7-C8-O9-H27 -179°; N2 on C4 axial; C8 on C7 equatorial; Br12 on C11 axial | 16.2